## Effects of one substituent, calculated (gas phase, 298.15 K, from a machine-learned potential, ±0.02 eV)

### Bond dissociation enthalpy

| substituent | molecule | product | bond dissociation enthalpy (eV) |
| --- | --- | --- | --- |
| benzyl | C#CCCCCCc1ccccc1 | C#C[CH2] + [CH2]CCCc1ccccc1 | 3.406 |
| amino | C#CCCCCN | C#C[CH2] + [CH2]CCN | 3.412 |
| trifluoromethyl | C#CCCCCC(F)(F)F | C#C[CH2] + [CH2]CCC(F)(F)F | 3.414 |
| formyl | C#CCCCCC=O | C#C[CH2] + [CH2]CCC=O | 3.418 |
| methoxy | C#CCCCCOC | C#C[CH2] + [CH2]CCOC | 3.426 |

| substituent | molecule | product | bond dissociation enthalpy (eV) |
| --- | --- | --- | --- |
| dihydroxyboryl | C=CCC(N)(C#N)B(O)O | C=C[CH]C(N)(C#N)B(O)O + [H] | 3.757 |
| 4-cyanophenyl | C=CCC(N)(C#N)c1ccc(C#N)cc1 | C=C[CH]C(N)(C#N)c1ccc(C#N)cc1 + [H] | 3.771 |
| H | C=CCC(N)C#N | C=C[CH]C(N)C#N + [H] | 3.850 |
| isopropenyl | C=CCC(N)(C#N)C(=C)C | C=C[CH]C(N)(C#N)C(=C)C + [H] | 3.893 |
| 4-(trifluoromethyl)phenyl | C=CCC(N)(C#N)c1ccc(C(F)(F)F)cc1 | C=C[CH]C(N)(C#N)c1ccc(C(F)(F)F)cc1 + [H] | 3.930 |

### Proton affinity

| substituent | molecule | product | proton affinity (eV) |
| --- | --- | --- | --- |
| fluoro | O=C(O)c1cncc(F)c1 | O=C(O)c1c[nH+]cc(F)c1 | 9.186 |
| bromo | O=C(O)c1cncc(Br)c1 | O=C(O)c1c[nH+]cc(Br)c1 | 9.261 |
| acetyl | CC(=O)c1cncc(C(=O)O)c1 | CC(=O)c1c[nH+]cc(C(=O)O)c1 | 9.371 |
| isopropyl | CC(C)c1cncc(C(=O)O)c1 | CC(C)c1c[nH+]cc(C(=O)O)c1 | 9.658 |
| dimethylamino | CN(C)c1cncc(C(=O)O)c1 | CN(C)c1c[nH+]cc(C(=O)O)c1 | 9.919 |